## Proton affinities, computed (isolated molecules, 298.15 K, machine-learned potential, ±0.6 kcal/mol)

### N#Cc1ccc(-c2c[nH]c3ccccc23)cc1

ion formed: atom | proton affinity (kcal/mol)
[NH+]#Cc1ccc(-c2c[nH]c3ccccc23)cc1: N | 202.7

### NC(=O)c1c[nH]c2ccccc12

NC(=[OH+])c1c[nH]c2ccccc12: O | 220.8

### NCc1c[nH]c2ccccc12

[NH3+]Cc1c[nH]c2ccccc12: N | 225.9

### Nc1ccc(-c2c[nH]c3ccccc23)cc1

[NH3+]c1ccc(-c2c[nH]c3ccccc23)cc1: N | 215.1

### O=C(O)Cc1c[nH]c2ccccc12

OC(=[OH+])Cc1c[nH]c2ccccc12: O | 204.3

### O=C(O)c1c[nH]c2ccccc12

OC(=[OH+])c1c[nH]c2ccccc12: O | 208.5